Enthalpies of isomers of C4H10N2O3, computed (isolated molecules, 298.15 K, ±0.4 kcal/mol)

isomer: ΔH relative to the lowest isomer listed (kcal/mol)
- CO[C@@](O)(CN)C(N)=O: 9.8
- N[C@@H](O)C(=O)NCCO: 10.1
- COC(=O)[C@@](N)(O)CN: 13.6
- NC[C@@](N)(O)CC(=O)O: 0.0